Reaction enthalpies from bond strengths, calculated (gas phase, 298.15 K, bond dissociation enthalpies in kcal/mol, ±0.5 kcal/mol)

NC(=O)Nc1ccns1 + CCl (chloromethane) → C (methane) + NC(=O)Nc1cc(Cl)ns1: ΔH -5.6 kcal/mol
  broken: H-C in NC(=O)Nc1ccns1 110.0, C-Cl in CCl (chloromethane) 83.6
  formed: H-C in C (methane) 104.7, C-Cl in NC(=O)Nc1cc(Cl)ns1 94.5

NC(=O)Nc1nnno1 + CCl (chloromethane) → CNC(=O)Nc1nnno1 + Cl (hydrogen chloride): ΔH -2.1 kcal/mol
  broken: N-H in NC(=O)Nc1nnno1 116.5, C-Cl in CCl (chloromethane) 83.6
  formed: N-C in CNC(=O)Nc1nnno1 99.2, H-Cl in Cl (hydrogen chloride) 103.0

NC(=O)c1c[nH]nn1 + CCl (chloromethane) → C (methane) + NC(=O)c1nn[nH]c1Cl: ΔH 1.2 kcal/mol
  broken: H-C in NC(=O)c1c[nH]nn1 123.1, C-Cl in CCl (chloromethane) 83.6
  formed: H-C in C (methane) 104.7, C-Cl in NC(=O)c1nn[nH]c1Cl 100.8